Geometry, computed (isolated molecules, Å, at the energy minimum)

16
C6H6F4
F -2.4370 -1.2573 1.2087
C 0.9798 2.1430 -1.1209
H -0.6387 -0.6223 -1.3366
C -0.2781 -0.4477 0.8123
F -1.0712 -2.5652 0.1750
C -0.1305 1.4494 -0.9199
F -0.8208 -2.1866 2.2823
C 1.0208 -0.6598 0.0915
F 0.9450 3.4563 -1.3896
H 1.9856 1.7514 -1.0964
C -1.1491 -1.6150 1.1169
H -0.3153 0.3173 1.5735
C -0.1259 0.0013 -0.6161
H -1.0837 1.9577 -0.9912
H 1.8529 -0.0547 0.4143
H 1.2662 -1.6678 -0.2037

Structure: F/C=C/[C@H]1C[C@@H]1C(F)(F)F

16
C6H6F4
H -1.0209 -1.0368 -0.0950
H -0.2744 1.6399 -1.4631
H 0.3020 -0.0303 -1.9434
C 1.6649 -0.5030 0.4861
F 0.9496 -2.2292 -0.9232
C 0.5873 0.4706 0.2078
H 2.4308 -0.2064 1.1885
C -0.8281 0.0236 -0.0572
C 1.8206 -1.7136 -0.0322
F -2.1914 0.3985 1.8080
F -3.0818 0.6463 -0.1347
C -0.0269 0.6341 -1.1616
C -1.9430 0.7969 0.5534
H 2.6284 -2.3905 0.1936
H 0.6677 1.3883 0.7704
F -1.6847 2.1116 0.6026

Structure: F/C=C\[C@H]1C[C@@H]1C(F)(F)F

16
C6H8F2
C 1.4307 -0.6128 -0.1512
C -1.6691 -0.1510 -0.0304
F -1.9290 -1.0656 0.9912
C -0.6794 0.8668 0.4214
H 2.2814 -0.5373 -0.8175
H 0.2005 -2.0430 0.8758
H 0.2882 2.6360 -0.5351
H 1.3713 1.1431 1.1165
C 1.0284 -1.8200 0.2198
C 0.1306 1.5735 -0.6323
H -1.0121 1.4686 1.2557
H -2.6197 0.3173 -0.2827
H 0.0225 1.2154 -1.6469
C 0.8104 0.6438 0.3369
F 1.6481 -2.9233 -0.2326
H -1.3027 -0.7116 -0.8885

Structure: F/C=C/[C@H]1C[C@H]1CF

16
C6H8F2
C 0.5559 -0.2967 -0.7621
H -1.5629 0.2925 -1.0383
F 2.6554 -1.3487 -0.4748
C -0.1692 1.1467 1.2513
H 1.5380 -1.6466 -2.1113
H 0.0788 -1.0071 1.2492
C -1.2360 1.9305 1.2046
H -1.3252 -1.4827 -0.7244
H 0.8860 0.6274 -1.2161
H -2.1661 1.7087 0.7040
C 1.3937 -1.4948 -1.0419
C -0.9324 -0.4812 -0.6296
H 0.9428 -2.3897 -0.6105
F -1.2511 3.1297 1.8095
C -0.1056 -0.1717 0.5849
H 0.6980 1.4836 1.8053

Structure: F/C=C/[C@H]1C[C@@H]1CF